Bonds broken and formed (computed, gas phase, 298.15 K, bond dissociation enthalpies in kcal/mol, ±0.5 kcal/mol):

O=[N+]([O-])c1csc(S)n1 + ammonia (N) → N[N+](=O)[O-] + Sc1nccs1
Broken: N-C in O=[N+]([O-])c1csc(S)n1 70.8, N-H in ammonia (N) 107.2
Formed: N-N in N[N+](=O)[O-] 51.5, C-H in Sc1nccs1 114.6
ΔH = 178.0 - 166.1 = 11.9 kcal/mol